Enthalpies of homolysis of C=CCC=CNCC=C (computed, gas phase, 298.15 K, machine-learned potential, ±0.5 kcal/mol)

| bond | radicals formed | enthalpy of homolysis (kcal/mol) |
| --- | --- | --- |
| C-N | C=CCC=C[NH] + [CH2]C=C | 54.9 |
| C-H | C=C[CH]C=CNCC=C + [H] | 76.4 |
| C-H | C=C[CH]NC=CCC=C + [H] | 77.5 |
| C-C | [CH]=C + [CH2]C=CNCC=C | 82.6 |
| N-H | C=CCC=C[N]CC=C + [H] | 84.1 |
| C-C | [CH2]C=C + [CH]=CNCC=C | 86.6 |
| C-C | [CH2]NC=CCC=C + [CH]=C | 91.5 |
| C-N | [CH]=CCC=C + C=CC[NH] | 99.6 |
| C-H | C=CCC=[C]NCC=C + [H] | 107.3 |
| C-H | C=[C]CC=CNCC=C + [H] | 108.3 |
| C-H | C=[C]CNC=CCC=C + [H] | 109.2 |
| C-H | C=CC[C]=CNCC=C + [H] | 110.1 |
| C-H | [CH]=CCC=CNCC=C + [H] | 111.1 |
| C-H | [CH]=CCNC=CCC=C + [H] | 111.4 |